Enthalpies of isomers of C13H15N5O4, computed (isolated molecules, 298.15 K, ±0.9 kcal/mol):

isomer: ΔH relative to the lowest isomer listed (kcal/mol)
CN(c1oncc1OC(=O)c1cccnn1)[C@H]1CCNCO1: 54.5
C=C[C@H](CO)c1cc(N)ccc1Oc1nnnn1C(=O)OC: 27.7
NNc1c(C(=O)O)c2c(c3cn[nH]c13)[C@H](/C=N/O)CC[C@@H]2O: 16.8
CNc1c(NC(C)=O)oc(OC)c1C(=O)Nc1cccnn1: 0.0